Isomers (calculated, isolated molecules, 298.15 K, ±0.2 kcal/mol)

C5H7ClF2

| isomer | relative enthalpy (kcal/mol) |
| --- | --- |
| C/C(=C\C(F)F)CCl | 0.0 |
| C/C(=C/C(F)F)CCl | 0.5 |

C9H13N

| isomer | relative enthalpy (kcal/mol) |
| --- | --- |
| C=CC[C@@H]1CC[C@@H]1CC#N | 2.2 |
| C=CC[C@@H]1CC[C@H]1CC#N | 0.0 |

C10H17F3N6O

| isomer | relative enthalpy (kcal/mol) |
| --- | --- |
| NC[C@@H]1[C@@H](C(F)(F)F)N(CCCc2nnn[nH]2)[C@H]1CO | 0.0 |
| NC[C@@H]1[C@@H](CO)N(CCCc2nnn[nH]2)[C@@H]1C(F)(F)F | 4.0 |
| NC[C@@H]1[C@H](CO)N(CCCc2nnn[nH]2)[C@H]1C(F)(F)F | 5.7 |
| NC[C@H]1[C@@H](C(F)(F)F)N(CCCc2nnn[nH]2)[C@H]1CO | 5.1 |

C6H10F3N3O

| isomer | relative enthalpy (kcal/mol) |
| --- | --- |
| O/N=C\N1CNC[C@@H](C(F)(F)F)C1 | 3.2 |
| O/N=C/N1CNC[C@@H](C(F)(F)F)C1 | 0.0 |

C5H8O

| isomer | relative enthalpy (kcal/mol) |
| --- | --- |
| O/C=C\C1CC1 | 18.4 |
| C#CCCCO | 27.9 |
| CCC#CCO | 27.5 |
| CC/C=C/C=O | 0.0 |

C12H15BO2

| isomer | relative enthalpy (kcal/mol) |
| --- | --- |
| OB(O)[C@@H]1C=CCC[C@@H]1c1ccccc1 | 1.6 |
| OB(O)[C@@H]1C=CCC[C@H]1c1ccccc1 | 0.0 |